Bonds broken and formed, calculated (gas phase, 298.15 K, bond dissociation enthalpies in kJ/mol, ±2 kJ/mol):

CC(C)CC(C)CC(C)(C)C + F → CC(CF)CC(C)(C)C + CCC
Broken: C-C in CC(C)CC(C)CC(C)(C)C 363.5, F-H in F 570.3
Formed: C-F in CC(CF)CC(C)(C)C 474.2, C-H in CCC 411.8
ΔH = 933.8 - 886.0 = 47.8 kJ/mol

CC(C)CC(C)CC1CC1 + O → CC(C)CO + CCCC1CC1
Broken: C-C in CC(C)CC(C)CC1CC1 364.5, O-H in O 496.4
Formed: C-O in CC(C)CO 394.9, C-H in CCCC1CC1 413.2
ΔH = 860.9 - 808.1 = 52.8 kJ/mol

CC(C)CC(C)CS + S → CS + CC(C)CCCS
Broken: C-C in CC(C)CC(C)CS 365.0, S-H in S 380.5
Formed: C-S in CS 311.1, C-H in CC(C)CCCS 408.7
ΔH = 745.5 - 719.8 = 25.7 kJ/mol

CC(CBr)CBr + F → CF + BrCCCBr
Broken: C-C in CC(CBr)CBr 358.5, F-H in F 570.3
Formed: C-F in CF 461.5, C-H in BrCCCBr 401.4
ΔH = 928.8 - 862.9 = 65.9 kJ/mol

CC(CBr)CC(=O)O + N → NCBr + CCCC(=O)O
Broken: C-C in CC(CBr)CC(=O)O 374.7, N-H in N 448.6
Formed: C-N in NCBr 377.2, C-H in CCCC(=O)O 414.5
ΔH = 823.3 - 791.7 = 31.6 kJ/mol